Isomers, calculated (isolated molecules, 298.15 K)

C5H9ClO2Si (±0.018 eV):

isomer	enthalpy above the lowest of these (eV)
O=C1OC[C@H](CCl)[C@H]1[SiH3]	0.000
O=C(C[SiH3])C(=O)CCCl	0.505
O=C(/C=C\[SiH3])OCCCl	0.653
O=C([SiH3])CCC(=O)CCl	0.837
O=C([SiH3])/C=C/[C@H](O)CCl	1.383

C13H13NO4 (±0.012 eV):

isomer	enthalpy above the lowest of these (eV)
C=C/C=C(\CCO)C(=O)c1ccc([N+](=O)[O-])cc1	0.000
C=C/C=C(/CCO)C(=O)c1ccc([N+](=O)[O-])cc1	0.074

C13H14O4 (±0.03 eV):

isomer	enthalpy above the lowest of these (eV)
CC(=O)O[C@H]1COC(=O)[C@@H]1Cc1ccccc1	0.000
CC(=O)OCOC(=O)c1cccc(C2CC2)c1	0.887
CC(=O)CCC(=O)C(=O)COc1ccccc1	1.471

C9H20OSi (±0.009 eV):

isomer	enthalpy above the lowest of these (eV)
CC(C)C/C(O)=C\[Si](C)(C)C	0.000
CC(C)C/C(O)=C/[Si](C)(C)C	0.022

C4H8ClFO2 (±0.008 eV):

isomer	enthalpy above the lowest of these (eV)
O[C@@H](CCl)[C@H](O)CF	0.000
O[C@H](CF)[C@H](O)CCl	0.002

C13H9NO2 (±0.03 eV):

isomer	enthalpy above the lowest of these (eV)
CC(=O)c1nc2c(ccc3ccccc32)o1	0.000
C#C/C(O)=C/C(=O)Cc1ccc(C#N)cc1	2.450